Distorted molecules, calculated positions (Å) and forces (eV/Å, ±0.009). Atoms in the order of the SMILES, hydrogens last

**O=C(O)COCOCc1ccncc1**

Energy above the relaxed shape: 1.976 eV

atom  x (Å)   y (Å)   z (Å)   Fx (eV/Å)  Fy (eV/Å)  Fz (eV/Å)
O1    0.438   -2.750  -0.994  -5.303     2.813      2.147
C2    -0.647  -2.166  -0.527  4.987      -2.470     -1.248
O3    -0.709  -1.783  0.794   -2.560     0.221      -2.847
C4    -1.923  -2.005  -1.391  -1.414     1.515      6.481
O5    -2.629  -0.738  -1.066  0.553      -1.458     -0.318
C6    -2.013  0.370   -1.672  2.524      -4.043     -1.953
O7    -0.698  0.528   -1.212  -0.857     1.157      0.045
C8    -0.701  1.221   0.043   2.863      -2.510     -0.550
C9    0.752   1.067   0.593   -3.055     2.741      3.328
C10   1.786   0.404   0.112   -2.866     -3.571     -5.708
C11   2.963   0.251   0.695   2.034      1.662      1.491
N12   3.272   0.981   1.734   -0.178     1.470      2.577
C13   2.271   1.754   2.310   1.277      -1.611     -0.255
C14   0.994   1.727   1.837   -0.855     0.881      -1.357
H15   0.089   -2.025  1.198   2.026      -0.614     0.666
H16   -2.623  -2.770  -0.989  0.438      0.358      -0.558
H17   -1.714  -2.134  -2.357  0.861      -0.256     -3.796
H18   -1.864  0.095   -2.733  -0.205     0.510      0.194
H19   -2.666  1.143   -1.586  -1.525     2.587      0.679
H20   -1.393  0.660   0.656   -0.195     0.463      0.665
H21   -0.899  2.249   -0.105  -0.538     1.071      0.024
H22   1.537   -0.173  -0.829  0.719      0.628      0.948
H23   3.781   -0.235  0.260   0.772      -1.103     -0.627
H24   2.501   2.294   3.220   0.331      0.019      -0.193
H25   0.237   2.405   2.241   0.171      -0.461     0.167

**C#CC[C@@H](O)/C=C/C(=O)C(F)(F)F**

Energy above the relaxed shape: 1.595 eV

atom  x (Å)   y (Å)   z (Å)   Fx (eV/Å)  Fy (eV/Å)  Fz (eV/Å)
C1    -1.190  4.183   1.325   -0.230     3.034      2.251
C2    -1.109  3.229   0.664   -0.324     -5.341     -4.262
C3    -1.072  1.973   -0.229  -0.019     0.406      3.321
C4    0.293   1.286   0.184   -1.713     -1.678     -4.696
O5    0.342   0.947   1.464   0.551      -1.282     1.862
C6    0.381   -0.011  -0.681  0.125      -0.963     3.370
C7    0.446   -1.300  -0.097  -0.388     6.158      -4.296
C8    0.565   -2.324  -1.015  0.682      -5.147     -4.245
O9    0.579   -2.383  -2.276  -0.243     1.254      3.063
C10   0.756   -3.741  -0.323  -5.213     1.483      -3.239
F11   0.800   -4.754  -1.152  0.555      -0.363     -0.729
F12   1.740   -3.715  0.411   4.289      -0.405     3.592
F13   -0.393  -3.948  0.387   0.231      0.057      0.659
H14   -1.331  5.019   1.922   0.002      0.865      0.602
H15   -1.122  2.235   -1.259  0.068      0.208      -0.750
H16   -1.936  1.285   0.050   1.097      0.941      -0.366
H17   1.056   1.926   -0.228  0.755      0.529      0.387
H18   0.217   1.703   2.004   -0.183     1.067      0.803
H19   0.408   0.157   -1.736  -0.082     -0.339     -0.521
H20   0.539   -1.421  0.896   0.040      -0.483     3.196

**C1=C[C@@H]2[C@H](C=C1)[C@@H]2c1ccccc1**

Energy above the relaxed shape: 1.361 eV

atom  x (Å)   y (Å)   z (Å)   Fx (eV/Å)  Fy (eV/Å)  Fz (eV/Å)
C1    1.270   1.703   -0.977  2.503      -2.368     -1.301
C2    1.434   0.602   -1.733  0.834      -0.486     -0.342
C3    0.301   -0.227  -2.163  0.069      0.081      -0.049
C4    -1.110  0.338   -1.863  -0.691     -0.653     -0.347
C5    -1.157  1.636   -1.180  -4.186     -3.470     -2.522
C6    -0.034  2.041   -0.799  1.307      9.789      6.087
C7    -0.599  -0.890  -1.150  -0.147     -0.016     -0.006
C8    -0.294  -0.900  0.307   -0.006     0.005      -0.029
C9    -1.258  -0.506  1.234   0.029      -0.004     0.013
C10   -1.002  -0.584  2.599   -0.057     0.024      0.008
C11   0.225   -1.052  3.053   0.031      -0.021     0.003
C12   1.194   -1.445  2.135   0.003      -0.004     0.016
C13   0.935   -1.366  0.772   0.000      0.013      -0.010
H14   2.134   2.269   -0.655  -0.388     0.146      0.123
H15   2.423   0.311   -2.062  0.000      -0.067     -0.092
H16   0.431   -0.768  -3.090  0.026      0.006      0.022
H17   -1.882  0.158   -2.597  0.001      -0.118     -0.094
H18   -2.119  2.124   -1.090  0.326      0.172      0.171
H19   -0.132  3.172   -0.170  0.301      -3.032     -1.645
H20   -1.043  -1.809  -1.513  0.038      0.004      0.008
H21   -2.209  -0.133  0.881   -0.017     0.006      -0.005
H22   -1.760  -0.276  3.307   0.016      -0.005     -0.014
H23   0.426   -1.110  4.113   0.000      0.001      0.003
H24   2.151   -1.810  2.481   0.002      0.001      0.003
H25   1.691   -1.662  0.058   0.004      -0.006     0.000

**C[SiH2]CC(F)F**

Energy above the relaxed shape: 3.145 eV

atom  x (Å)   y (Å)   z (Å)   Fx (eV/Å)  Fy (eV/Å)  Fz (eV/Å)
C1    0.971   -0.835  -1.730  2.029      1.938      3.428
Si2   -0.510  -0.238  -0.827  -3.296     0.880      -5.091
C3    -0.579  -0.116  0.873   -1.712     6.371      5.588
C4    0.234   1.151   1.494   -1.141     -1.028     0.086
F5    1.454   1.012   0.857   -0.144     1.007      1.320
F6    0.355   1.109   2.938   0.274      -0.373     -2.826
H7    1.705   0.206   -1.491  -1.498     -3.422     -1.050
H8    0.630   -0.856  -2.795  1.025      -0.853     0.913
H9    1.301   -1.793  -0.921  -0.502     2.490      -3.308
H10   -1.607  -1.195  -1.087  0.016      -0.368     -0.088
H11   -1.276  1.052   -1.483  1.385      -1.143     0.737
H12   -0.228  -0.911  1.353   1.886      -3.514     1.985
H13   -1.575  0.052   1.413   0.741      -0.458     -1.529
H14   -0.238  2.179   1.327   0.935      -1.527     -0.162

**N#CC[C@@H]1C[C@@H]1[N+](=O)[O-]**

Energy above the relaxed shape: 1.252 eV

atom  x (Å)   y (Å)   z (Å)   Fx (eV/Å)  Fy (eV/Å)  Fz (eV/Å)
N1    -1.182  0.131   -3.344  -1.025     2.598      -6.705
C2    -1.056  -0.300  -2.336  1.424      -2.124     6.840
C3    -0.772  -0.707  -0.942  -1.795     1.836      -1.630
C4    -0.605  0.472   -0.055  3.321      1.603      0.589
C5    0.900   1.124   0.084   -0.156     -2.167     -1.058
C6    0.196   0.375   1.220   0.738      1.726      -1.462
N7    0.766   -0.915  1.645   -1.698     3.359      -1.522
O8    0.413   -1.199  2.714   -1.202     -1.823     5.201
O9    1.419   -1.571  0.927   2.395      -1.897     -2.728
H10   -1.658  -1.195  -0.668  -1.033     -1.263     0.772
H11   0.035   -1.347  -0.992  1.686      -1.355     0.406
H12   -1.339  1.261   0.006   -0.395     -0.404     -0.232
H13   1.745   0.448   -0.446  -2.148     1.895      1.274
H14   1.026   2.239   0.112   -0.195     -1.483     0.066
H15   -0.153  0.983   2.042   0.082      -0.505     0.189

**C=C[SiH2]CCC(C)=O**

Energy above the relaxed shape: 0.372 eV

atom  x (Å)   y (Å)   z (Å)   Fx (eV/Å)  Fy (eV/Å)  Fz (eV/Å)
C1    3.272   1.525   -0.853  2.233      3.592      -2.597
C2    2.313   0.895   -0.275  -2.785     -0.986     0.724
Si3   0.518   1.415   -0.400  0.980      0.642      0.024
C4    -0.590  0.193   -1.223  -1.275     0.193      0.041
C5    -1.602  -0.485  -0.286  0.571      -1.065     -1.079
C6    -0.903  -1.258  0.837   -2.615     0.840      0.015
C7    -1.840  -1.969  1.788   1.823      -1.292     -0.522
O8    0.270   -1.187  1.021   1.708      -0.088     0.003
H9    3.100   2.482   -1.462  0.048      -1.373     0.961
H10   4.324   1.271   -0.832  -0.018     -0.386     0.171
H11   2.532   -0.010  0.219   0.222      -0.922     0.729
H12   0.567   2.691   -1.171  -0.106     -0.129     0.025
H13   -0.036  1.722   0.916   -0.156     0.086      0.361
H14   0.010   -0.539  -1.709  0.520      -0.720     -0.445
H15   -1.171  0.693   -2.005  0.185      0.026      0.016
H16   -2.231  -1.215  -0.865  0.440      0.549      0.546
H17   -2.285  0.258   0.100   -0.230     0.080      0.482
H18   -2.497  -2.627  1.262   -0.606     -0.257     -0.436
H19   -2.394  -1.269  2.334   -0.846     1.050      0.792
H20   -1.233  -2.587  2.447   -0.092     0.160      0.190

**NC[C@@H]1O[C@@H]1C(=O)O**

Energy above the relaxed shape: 1.058 eV

atom  x (Å)   y (Å)   z (Å)   Fx (eV/Å)  Fy (eV/Å)  Fz (eV/Å)
N1    -0.692  1.521   0.026   3.905      1.601      1.071
C2    -0.831  0.466   1.009   1.491      -1.436     0.532
C3    0.433   -0.543  0.977   -1.083     4.507      -4.852
O4    1.653   0.126   0.234   -1.942     -1.466     0.931
C5    1.035   -1.069  -0.286  0.434      0.023      3.204
C6    0.396   -1.150  -1.585  -1.665     2.669      -2.166
O7    0.434   -2.109  -2.282  0.390      -1.741     -0.199
O8    -0.252  -0.046  -2.056  0.686      0.046      1.416
H9    -1.530  2.027   -0.021  -1.191     0.998      -0.114
H10   0.148   2.228   0.301   -2.754     -2.285     -0.800
H11   -0.924  0.805   2.068   0.054      -0.098     -0.753
H12   -1.725  -0.107  0.754   0.038      -0.005     0.087
H13   0.612   -0.901  1.898   1.183      -1.638     2.735
H14   1.581   -1.957  -0.046  0.621      -0.438     -0.407
H15   -0.270  0.686   -1.340  -0.169     -0.735     -0.688

**COC[C@@H]1N[C@H]1P(C)C**

Energy above the relaxed shape: 2.711 eV

atom  x (Å)   y (Å)   z (Å)   Fx (eV/Å)  Fy (eV/Å)  Fz (eV/Å)
C1    -3.057  -1.785  -1.125  0.043      0.741      -4.258
O2    -1.857  -1.404  -0.578  0.646      1.268      3.660
C3    -2.051  -0.331  0.552   -0.050     0.780      -5.698
C4    -0.686  -0.110  1.152   -4.195     -8.585     -2.814
N5    -0.544  1.050   1.610   -0.802     8.810      -0.516
C6    0.269   0.657   0.422   0.753      1.798      -1.233
P7    1.952   0.333   0.806   2.063      0.439      0.092
C8    2.399   -0.679  -0.686  0.561      3.799      -0.638
C9    2.767   2.024   0.324   1.069      -3.510     -1.057
H10   -2.801  -2.619  -1.912  -0.739     1.102      1.854
H11   -3.310  -0.895  -1.845  -0.633     -1.393     1.230
H12   -3.888  -2.031  -0.451  0.356      -0.052     -0.084
H13   -2.326  0.692   -0.096  0.540      -2.443     1.847
H14   -2.930  -0.601  1.122   0.252      -0.197     0.621
H15   -0.362  -0.944  1.701   0.692      -1.311     0.596
H16   -0.026  1.174   2.376   2.473      0.485      3.573
H17   0.148   1.187   -0.551  -0.822     -0.514     0.919
H18   1.836   -1.541  -0.677  -0.730     -2.153     0.025
H19   2.065   -0.053  -1.567  0.420      -0.773     0.628
H20   3.488   -0.754  -0.727  -0.272     -0.534     -0.042
H21   2.437   2.316   -0.660  -0.170     0.215      -0.308
H22   2.506   2.714   1.051   -0.178     1.408      1.316
H23   3.877   1.789   0.269   -1.278     0.619      0.287